Reaction energies (computed, isolated molecules, 298.15 K, from a machine-learned potential, ±0.8 kcal/mol)

reaction	reaction enthalpy (kcal/mol)	Gibbs energy of reaction (kcal/mol)
CC(=O)c1ccc2nc(S)[nH]c2c1 + C = CC=O + Cc1ccc2nc(S)[nH]c2c1	11.7	8.7
CC(=O)c1ccc2nc([N+](=O)[O-])[nH]c2c1 + [H][H] = CC(O)c1ccc2nc([N+](=O)[O-])[nH]c2c1	-12.5	-3.8
CC(=O)c1ccc2nc[nH]c2c1 + C = CC=O + Cc1ccc2nc[nH]c2c1	11.6	8.6
CC(=O)c1nc2ccc(C#N)cc2[nH]1 + C = CC + N#Cc1ccc2nc(C=O)[nH]c2c1	11.5	11.1
CC(=O)c1nc2ccc(C(N)=O)cc2[nH]1 + O = CC(=O)c1nc2ccc(C(=O)O)cc2[nH]1 + N	0.0	0.1
CC(=O)c1nc2ccc(C)cc2[nH]1 + O[N+](=O)[O-] = CC(=O)c1nc2c([N+](=O)[O-])cc(C)cc2[nH]1 + O	-25.7	-24.3
CC(=O)c1nc2ccc(C3CC3)cc2[nH]1 + C#N = CC(O)(C#N)c1nc2ccc(C3CC3)cc2[nH]1	-6.2	5.6
CC(=O)c1nc2ccc(C=O)cc2[nH]1 + C#N = CC(O)(C#N)c1nc2ccc(C=O)cc2[nH]1	-6.2	5.5
CC(=O)c1nc2ccc(CN)cc2[nH]1 + CN = CN=C(C)c1nc2ccc(CN)cc2[nH]1 + O	-2.8	-1.6
CC(=O)c1nc2ccc(N(C)C)cc2[nH]1 + ClCl = CC(=O)c1nc2c(Cl)cc(N(C)C)cc2[nH]1 + Cl	-28.5	-28.1
CC(=O)c1nc2ccc(N)cc2[nH]1 + O = CC(O)(O)c1nc2ccc(N)cc2[nH]1	-2.1	10.0
CC(=O)c1nc2ccc([N+](=O)[O-])cc2[nH]1 + C#N = CC(O)(C#N)c1nc2ccc([N+](=O)[O-])cc2[nH]1	-5.9	5.8